**Vibrations (calculated, gas phase, harmonic)**

**C=C[C@@H]1C(=O)N[C@H]1C=O, C6H7NO2**

Harmonic vibrations (cm^-1): 66, 78, 91, 189, 225, 242, 338, 393, 424, 508, 618, 702, 721, 770, 865, 905, 948, 963, 1010, 1015, 1064, 1102, 1150, 1178, 1204, 1250, 1296, 1327, 1354, 1399, 1407, 1467, 1693, 1781, 1868, 2942, 3052, 3086, 3148, 3156, 3246, 3617
Zero-point energy: 322 kJ/mol
Entropy at 298.15 K (vibrations below 60 cm^-1 counted as 60): 391.0 J/(mol K)
Rotational constants (GHz): 2.346, 1.282, 0.931

**C=C[C@@H]1C(=O)N[C@@H]1CC(=O)O, C7H9NO3**

Harmonic vibrations (cm^-1): 44, 62, 71, 97, 130, 174, 217, 340, 360, 421, 475, 505, 533, 552, 630, 643, 671, 728, 787, 857, 888, 905, 953, 964, 1019, 1036, 1053, 1108, 1126, 1164, 1181, 1199, 1236, 1276, 1316, 1334, 1344, 1387, 1402, 1439, 1457, 1458, 1687, 1808, 1849, 3058, 3070, 3081, 3107, 3143, 3155, 3247, 3627, 3767
Zero-point energy: 414 kJ/mol
Entropy at 298.15 K (vibrations below 60 cm^-1 counted as 60): 435.1 J/(mol K)
Rotational constants (GHz): 1.985, 0.694, 0.573

**C=C[C@@H]1C(=O)N[C@H]1CC(=O)O, C7H9NO3**

Harmonic vibrations (cm^-1): 43, 55, 76, 88, 111, 190, 252, 280, 339, 407, 467, 498, 510, 560, 623, 649, 682, 723, 750, 880, 893, 918, 943, 978, 1014, 1032, 1076, 1095, 1155, 1171, 1182, 1209, 1236, 1261, 1302, 1313, 1329, 1386, 1402, 1440, 1457, 1468, 1694, 1810, 1856, 3053, 3068, 3086, 3105, 3146, 3154, 3243, 3626, 3767
Zero-point energy: 413 kJ/mol
Entropy at 298.15 K (vibrations below 60 cm^-1 counted as 60): 438.3 J/(mol K)
Rotational constants (GHz): 1.967, 0.613, 0.508

**C=C[C@@H]1C(=O)N[C@@H]1F, C5H6FNO**

Harmonic vibrations (cm^-1): 71, 73, 186, 212, 332, 429, 489, 511, 520, 638, 719, 822, 846, 933, 948, 1016, 1020, 1037, 1111, 1165, 1189, 1206, 1296, 1320, 1332, 1391, 1399, 1469, 1694, 1878, 3096, 3121, 3150, 3182, 3245, 3627
Zero-point energy: 279 kJ/mol
Entropy at 298.15 K (vibrations below 60 cm^-1 counted as 60): 363.3 J/(mol K)
Rotational constants (GHz): 2.537, 2.048, 1.247

**C=C[C@@H]1C(=O)N[C@H]1F, C5H6FNO**

Harmonic vibrations (cm^-1): 72, 88, 170, 242, 325, 401, 449, 520, 568, 641, 730, 764, 883, 966, 1006, 1016, 1024, 1064, 1072, 1108, 1168, 1208, 1300, 1331, 1352, 1391, 1402, 1459, 1689, 1871, 3090, 3115, 3152, 3162, 3252, 3627
Zero-point energy: 279 kJ/mol
Entropy at 298.15 K (vibrations below 60 cm^-1 counted as 60): 361.5 J/(mol K)
Rotational constants (GHz): 3.052, 1.823, 1.267